**Bonds broken and formed (computed, isolated molecules, 298.15 K, bond dissociation enthalpies in kcal/mol, from a machine-learned potential, ±0.6 kcal/mol)**

CS(=O)(=O)c1ccc([N+](=O)[O-])cc1 + ClCl -> Cl + CS(=O)(=O)c1ccc([N+](=O)[O-])c(Cl)c1; broken H-C in CS(=O)(=O)c1ccc([N+](=O)[O-])cc1 116.0, Cl-Cl in ClCl 57.8; formed H-Cl in Cl 103.0, C-Cl in CS(=O)(=O)c1ccc([N+](=O)[O-])c(Cl)c1 92.4; ΔH 173.8 - 195.4 = -21.6 kcal/mol

CSc1ccc(C(C)C)cc1 + CCl -> C + CSc1ccc(C(C)CCl)cc1; broken H-C in CSc1ccc(C(C)C)cc1 100.8, C-Cl in CCl 83.6; formed H-C in C 104.7, C-Cl in CSc1ccc(C(C)CCl)cc1 84.3; ΔH 184.4 - 189.0 = -4.6 kcal/mol